Computed conformers of COC(=O)[C@H]1C=C(c2ccccc2)C1 (gas phase, atoms numbered as in the SMILES, hydrogens last, machine-learned potential, ±0.4 kJ/mol)

conformer,shape,ΔE (kJ/mol)
1,C1-O2-C3-O4 1°; O2-C3-C5-C6 82°; C6-C7-C8-C9 1°,0.00
2,C1-O2-C3-O4 -2°; O2-C3-C5-C6 -69°; C6-C7-C8-C9 0°,3.28
3,C1-O2-C3-O4 1°; O2-C3-C5-C6 -3°; C6-C7-C8-C9 -1°,3.74
4,C1-O2-C3-O4 -2°; O2-C3-C5-C6 -90°; C6-C7-C8-C9 177°,3.86